# Computed conformers (isolated molecules, atoms numbered as in the SMILES, hydrogens last, machine-learned potential, ±0.004 eV)

## C=CC/C=C\C(=O)Cc1ccc(C#N)cc1

conformer,shape,relative energy (eV)
1,C1-C2-C3-C4 -114°; C2-C3-C4-C5 -90°; C4-C5-C6-O7 17°; C5-C6-C8-C9 -73°; C6-C8-C9-C10 114°,0.000
2,C1-C2-C3-C4 -114°; C2-C3-C4-C5 -91°; C4-C5-C6-O7 18°; C5-C6-C8-C9 -74°; C6-C8-C9-C10 -60°,0.001
3,C1-C2-C3-C4 113°; C2-C3-C4-C5 92°; C4-C5-C6-O7 -17°; C5-C6-C8-C9 -65°; C6-C8-C9-C10 -63°,0.003
4,C1-C2-C3-C4 -113°; C2-C3-C4-C5 -92°; C4-C5-C6-O7 17°; C5-C6-C8-C9 178°; C6-C8-C9-C10 -78°,0.024
5,C1-C2-C3-C4 -114°; C2-C3-C4-C5 -126°; C4-C5-C6-O7 -19°; C5-C6-C8-C9 -76°; C6-C8-C9-C10 -66°,0.028

## C=CC/C=C/C(=O)Cc1ccncc1

conformer,shape,relative energy (eV)
1,C1-C2-C3-C4 11°; C2-C3-C4-C5 -117°; C4-C5-C6-O7 179°; C5-C6-C8-C9 -71°; C6-C8-C9-C10 -49°,0.000
2,C1-C2-C3-C4 -116°; C2-C3-C4-C5 -118°; C4-C5-C6-O7 -178°; C5-C6-C8-C9 -81°; C6-C8-C9-C10 125°,0.027
3,C1-C2-C3-C4 -118°; C2-C3-C4-C5 9°; C4-C5-C6-O7 1°; C5-C6-C8-C9 -67°; C6-C8-C9-C10 -63°,0.034
4,C1-C2-C3-C4 -117°; C2-C3-C4-C5 11°; C4-C5-C6-O7 1°; C5-C6-C8-C9 -64°; C6-C8-C9-C10 -62°,0.034
5,C1-C2-C3-C4 -13°; C2-C3-C4-C5 119°; C4-C5-C6-O7 -179°; C5-C6-C8-C9 -79°; C6-C8-C9-C10 125°,0.039

## C=CC/C=C\C(=O)Cc1ccncc1

conformer,shape,relative energy (eV)
1,C1-C2-C3-C4 -114°; C2-C3-C4-C5 -91°; C4-C5-C6-O7 18°; C5-C6-C8-C9 -72°; C6-C8-C9-C10 -62°,0.000
2,C1-C2-C3-C4 114°; C2-C3-C4-C5 93°; C4-C5-C6-O7 -19°; C5-C6-C8-C9 -64°; C6-C8-C9-C10 116°,0.004
3,C1-C2-C3-C4 16°; C2-C3-C4-C5 -117°; C4-C5-C6-O7 -21°; C5-C6-C8-C9 -62°; C6-C8-C9-C10 -56°,0.021
4,C1-C2-C3-C4 -117°; C2-C3-C4-C5 -125°; C4-C5-C6-O7 -6°; C5-C6-C8-C9 -69°; C6-C8-C9-C10 -64°,0.027

## C=CCCC(=O)/C=C\C(=C)C

conformer,shape,relative energy (eV)
1,C1-C2-C3-C4 -115°; C2-C3-C4-C5 -68°; C3-C4-C5-O6 -10°; C4-C5-C7-C8 -142°; C7-C8-C9-C10 -172°,0.000
2,C1-C2-C3-C4 -1°; C2-C3-C4-C5 -73°; C3-C4-C5-O6 -32°; C4-C5-C7-C8 -148°; C7-C8-C9-C10 -173°,0.015
3,C1-C2-C3-C4 113°; C2-C3-C4-C5 -75°; C3-C4-C5-O6 -23°; C4-C5-C7-C8 -57°; C7-C8-C9-C10 -44°,0.029
4,C1-C2-C3-C4 1°; C2-C3-C4-C5 175°; C3-C4-C5-O6 -37°; C4-C5-C7-C8 -53°; C7-C8-C9-C10 -47°,0.035
5,C1-C2-C3-C4 -118°; C2-C3-C4-C5 178°; C3-C4-C5-O6 -31°; C4-C5-C7-C8 -56°; C7-C8-C9-C10 -45°,0.035

## C=CCCC(=O)/C=C/C=O

conformer,shape,relative energy (eV)
1,C1-C2-C3-C4 -114°; C2-C3-C4-C5 -69°; C3-C4-C5-O6 -8°; C4-C5-C7-C8 0°; C7-C8-C9-O10 -180°,0.000
2,C1-C2-C3-C4 -117°; C2-C3-C4-C5 -178°; C3-C4-C5-O6 3°; C4-C5-C7-C8 179°; C7-C8-C9-O10 180°,0.026
3,C1-C2-C3-C4 -2°; C2-C3-C4-C5 -73°; C3-C4-C5-O6 -17°; C4-C5-C7-C8 3°; C7-C8-C9-O10 -179°,0.033
4,C1-C2-C3-C4 120°; C2-C3-C4-C5 179°; C3-C4-C5-O6 -95°; C4-C5-C7-C8 2°; C7-C8-C9-O10 179°,0.036
5,C1-C2-C3-C4 -121°; C2-C3-C4-C5 57°; C3-C4-C5-O6 -107°; C4-C5-C7-C8 10°; C7-C8-C9-O10 -180°,0.043

## C=CCCC(=O)/C=C\Cc1ccccc1

conformer,shape,relative energy (eV)
1,C1-C2-C3-C4 -116°; C2-C3-C4-C5 -71°; C3-C4-C5-O6 -7°; C4-C5-C7-C8 -168°; C7-C8-C9-C10 -104°,0.000
2,C1-C2-C3-C4 -117°; C2-C3-C4-C5 -176°; C3-C4-C5-O6 0°; C4-C5-C7-C8 -158°; C7-C8-C9-C10 -108°,0.004
3,C1-C2-C3-C4 118°; C2-C3-C4-C5 175°; C3-C4-C5-O6 -5°; C4-C5-C7-C8 -165°; C7-C8-C9-C10 -105°,0.004
4,C1-C2-C3-C4 110°; C2-C3-C4-C5 -72°; C3-C4-C5-O6 -25°; C4-C5-C7-C8 -165°; C7-C8-C9-C10 100°,0.029
5,C1-C2-C3-C4 -123°; C2-C3-C4-C5 60°; C3-C4-C5-O6 -116°; C4-C5-C7-C8 -157°; C7-C8-C9-C10 132°,0.030